# Conformers (calculated, isolated molecules, atoms numbered as in the SMILES, hydrogens last, machine-learned potential, ±0.4 kJ/mol)

## O=[N+]([O-])C1(OCc2ncno2)CCCC1

| conformer | shape | relative energy (kJ/mol) |
| --- | --- | --- |
| 1 | O1-N2-C4-O5 -4°; N2-C4-O5-C6 71°; C4-O5-C6-C7 120°; O5-C6-C7-N8 -67° | 0.0 |
| 2 | O1-N2-C4-O5 3°; N2-C4-O5-C6 -70°; C4-O5-C6-C7 -125°; O5-C6-C7-N8 -136° | 0.1 |
| 3 | O1-N2-C4-O5 -178°; N2-C4-O5-C6 -70°; C4-O5-C6-C7 -120°; O5-C6-C7-N8 88° | 0.1 |
| 4 | O1-N2-C4-O5 -156°; N2-C4-O5-C6 65°; C4-O5-C6-C7 80°; O5-C6-C7-N8 -131° | 5.7 |

## O=[N+]([O-])[C@]1(S(=O)(=O)Nc2ccnnn2)N[C@H]2C[C@@H](F)C[C@H]2S1

| conformer | shape | relative energy (kJ/mol) |
| --- | --- | --- |
| 1 | O1-N2-C4-S5 -51°; N2-C4-S5-O6 -168°; C4-S5-N8-C9 82°; S5-N8-C9-C10 32°; hydrogen bond N15-H···O6 2.28 Å | 0.0 |
| 2 | O1-N2-C4-S5 95°; N2-C4-S5-O6 43°; C4-S5-N8-C9 -93°; S5-N8-C9-C10 13° | 0.6 |
| 3 | O1-N2-C4-S5 116°; N2-C4-S5-O6 -178°; C4-S5-N8-C9 -88°; S5-N8-C9-C10 -15° | 3.6 |
| 4 | O1-N2-C4-S5 -56°; N2-C4-S5-O6 83°; C4-S5-N8-C9 77°; S5-N8-C9-C10 21°; hydrogen bond N15-H···O3 2.08 Å | 7.5 |
| 5 | O1-N2-C4-S5 -53°; N2-C4-S5-O6 68°; C4-S5-N8-C9 -83°; S5-N8-C9-C10 -2°; hydrogen bond N15-H···O3 1.98 Å | 16.3 |

## O=[N+]([O-])[C@]1(S(=O)(=O)Nc2ccnnn2)N[C@@H]2C[C@H](F)C[C@H]2S1

| conformer | shape | relative energy (kJ/mol) |
| --- | --- | --- |
| 1 | O1-N2-C4-S5 136°; N2-C4-S5-O6 85°; C4-S5-N8-C9 73°; S5-N8-C9-C10 37°; hydrogen bond N15-H···O1 2.02 Å | 0.0 |
| 2 | O1-N2-C4-S5 -48°; N2-C4-S5-O6 -53°; C4-S5-N8-C9 -82°; S5-N8-C9-C10 -43°; hydrogen bond N15-H···O3 2.02 Å | 1.0 |
| 3 | O1-N2-C4-S5 -63°; N2-C4-S5-O6 -168°; C4-S5-N8-C9 -86°; S5-N8-C9-C10 -19° | 9.9 |
| 4 | O1-N2-C4-S5 -32°; N2-C4-S5-O6 -159°; C4-S5-N8-C9 -73°; S5-N8-C9-C10 -24°; hydrogen bond N15-H···O3 2.04 Å | 10.0 |

## O=[N+]([O-])[C@]1(S)CNCS1

| conformer | shape | relative energy (kJ/mol) |
| --- | --- | --- |
| 1 | O1-N2-C4-S5 132°; N2-C4-S5-H10 58° | 0.0 |
| 2 | O1-N2-C4-S5 173°; N2-C4-S5-H10 177°; hydrogen bond N7-H···O1 2.28 Å | 5.6 |
| 3 | O1-N2-C4-S5 -102°; N2-C4-S5-H10 -55° | 8.4 |
| 4 | O1-N2-C4-S5 -103°; N2-C4-S5-H10 -51° | 23.4 |
| 5 | O1-N2-C4-S5 -73°; N2-C4-S5-H10 69° | 30.0 |

## O=[N+]([O-])[C@]1(S[C@H]2SCC[C@H]2Cl)CC[C@H]2CCCCO[C@H]21

| conformer | shape | relative energy (kJ/mol) |
| --- | --- | --- |
| 1 | O1-N2-C4-S5 89°; N2-C4-S5-C6 62°; C4-S5-C6-S7 107° | 0.0 |
| 2 | O1-N2-C4-S5 -79°; N2-C4-S5-C6 -43°; C4-S5-C6-S7 170° | 5.8 |
| 3 | O1-N2-C4-S5 37°; N2-C4-S5-C6 -78°; C4-S5-C6-S7 147° | 6.9 |
| 4 | O1-N2-C4-S5 -96°; N2-C4-S5-C6 -56°; C4-S5-C6-S7 169° | 8.8 |
| 5 | O1-N2-C4-S5 -87°; N2-C4-S5-C6 66°; C4-S5-C6-S7 122° | 16.2 |

## O=[N+]([O-])[C@]1(S[C@H]2SCC[C@@H]2Cl)CC[C@@H]2CCCCO[C@@H]21

| conformer | shape | relative energy (kJ/mol) |
| --- | --- | --- |
| 1 | O1-N2-C4-S5 -8°; N2-C4-S5-C6 86°; C4-S5-C6-S7 170° | 0.0 |
| 2 | O1-N2-C4-S5 -76°; N2-C4-S5-C6 73°; C4-S5-C6-S7 89° | 2.3 |
| 3 | O1-N2-C4-S5 160°; N2-C4-S5-C6 69°; C4-S5-C6-S7 129° | 5.5 |
| 4 | O1-N2-C4-S5 -86°; N2-C4-S5-C6 49°; C4-S5-C6-S7 -80° | 14.0 |